Geometry, calculated (gas phase, Å, at the energy minimum)

21
C8H8ClNO2S
O 0.676 -0.322 -0.571
C 2.712 2.437 -1.877
C -2.255 -2.220 1.563
H 3.692 2.137 -1.520
O 2.517 -0.334 -1.910
Cl 2.587 4.205 -1.671
C 1.697 0.255 -1.275
C -3.118 -1.373 2.294
C 1.606 1.750 -1.108
N 0.669 -1.733 -0.665
S -1.451 0.167 1.103
H 0.627 2.084 -1.451
H -3.934 -1.719 2.908
C -1.289 -1.532 0.860
H 1.665 1.989 -0.046
H -2.327 -3.297 1.546
H -3.278 0.803 2.572
C -2.792 -0.053 2.134
H -0.355 -3.277 0.010
H 2.647 2.230 -2.940
C -0.295 -2.195 0.043
SMILES: O=C(CCCl)O/N=C\c1cccs1

23
C9H9ClN2O2
C 3.338 0.038 -0.362
C 1.070 -0.823 -0.483
O -2.778 0.925 0.789
H 0.640 1.634 0.905
H -2.531 -1.291 -1.371
C 1.990 0.237 -0.052
Cl -5.078 -2.556 -0.921
C -4.329 -1.113 -0.187
N -0.201 -0.962 -0.415
C 1.655 1.410 0.629
H 1.533 -1.676 -0.967
C -2.824 -1.200 -0.326
N 3.961 2.119 0.651
H 5.319 0.855 -0.237
H 3.655 -0.854 -0.886
H -4.637 -1.081 0.852
C 4.274 0.995 0.002
O -0.819 0.133 0.209
H -2.432 -2.086 0.171
H 2.435 3.215 1.479
C 2.673 2.301 0.951
C -2.187 0.026 0.267
H -4.729 -0.245 -0.699
SMILES: O=C(CCCl)O/N=C\c1ccncc1

21
C6H10FNO3
H 1.949 0.459 1.495
H 0.877 -1.538 3.539
H 3.029 -2.353 3.257
C -2.081 1.174 -3.336
C -0.794 1.349 -1.240
N -0.104 -0.592 -0.151
O -0.857 2.544 -1.319
H 0.402 0.591 2.299
H -2.873 1.808 -2.947
C 0.527 -0.987 0.885
C -1.397 0.399 -2.234
C 1.142 -0.125 1.940
H -0.620 -0.250 -2.636
O -0.131 0.828 -0.166
F -2.649 0.266 -4.220
O 2.685 -1.800 2.554
H 0.604 -2.065 0.958
C 1.681 -0.950 3.087
H 2.093 -0.290 3.853
H -2.103 -0.257 -1.726
H -1.377 1.789 -3.891
SMILES: O=C(CCF)O/N=C\CCO

18
C5H5F4NO3
C 1.206 -0.139 1.370
C 0.471 2.015 2.318
H -0.765 0.647 1.203
F -0.416 3.063 2.128
O 2.007 -0.255 2.251
H 0.275 1.577 3.294
C 0.232 -1.918 -1.359
O -0.583 -2.004 -2.441
N 0.195 -0.936 -0.562
O 1.158 -1.152 0.441
F -2.355 -0.854 -1.717
H 0.891 -2.770 -1.276
H 1.481 2.419 2.308
C 0.261 1.014 1.205
F -0.878 0.160 -2.905
C -1.480 -0.998 -2.697
F -2.120 -1.348 -3.793
H 0.418 1.479 0.232
SMILES: O=C(CCF)O/N=C/OC(F)(F)F

18
C5H5F4NO3
H -1.724 0.559 1.267
C 0.191 -2.045 -3.145
C 0.352 1.060 1.061
F 0.575 -1.423 -4.256
F -0.712 -0.105 3.546
F -1.008 -2.545 -3.323
H -1.339 2.277 1.363
N 1.437 0.203 -0.774
O 0.211 0.355 -0.110
C -1.013 1.280 1.663
O 0.128 -1.190 -2.088
C -0.957 1.206 3.169
F 1.051 -3.033 -2.924
O 1.386 1.444 1.507
H -1.907 1.505 3.607
H 2.175 -0.785 -2.366
H -0.151 1.822 3.561
C 1.307 -0.584 -1.757
SMILES: O=C(CCF)O/N=C\OC(F)(F)F

15
C4H6FNO2S
C -2.361 -0.776 1.429
H -3.082 -0.108 1.879
H -0.224 1.318 -0.865
H 0.688 1.308 0.619
S -2.708 -2.468 1.612
H 2.816 0.955 -0.676
N -1.385 -0.190 0.846
H 1.887 0.974 -2.183
O -0.500 -1.141 0.293
H -1.633 -2.900 0.944
O 1.372 -1.338 -0.830
C 0.672 0.913 -0.396
F 1.969 2.711 -1.172
C 0.577 -0.584 -0.348
C 1.913 1.325 -1.154
SMILES: O=C(CCF)O/N=C\S